**Conformers of COC(=O)c1nnnc(C(=O)Nc2nnc(Cl)s2)c1CCO (calculated, gas phase, atoms numbered as in the SMILES, hydrogens last, ±0.004 eV)**

conformer: shape | ΔE (eV)
- 1: C1-O2-C3-O4 -2°; O2-C3-C5-N6 50°; N8-C9-C10-O11 -170°; C9-C10-N12-C13 -179°; C10-N12-C13-N14 179° | 0.000
- 2: C1-O2-C3-O4 -2°; O2-C3-C5-N6 -46°; N8-C9-C10-O11 155°; C9-C10-N12-C13 179°; C10-N12-C13-N14 -179° | 0.047
- 3: C1-O2-C3-O4 2°; O2-C3-C5-N6 57°; N8-C9-C10-O11 175°; C9-C10-N12-C13 179°; C10-N12-C13-N14 -179° | 0.096
- 4: C1-O2-C3-O4 2°; O2-C3-C5-N6 31°; N8-C9-C10-O11 -61°; C9-C10-N12-C13 178°; C10-N12-C13-N14 -177°; hydrogen bond N12-H···O22 1.82 Å | 0.133